Calculated conformers (isolated molecules, atoms numbered as in the SMILES, hydrogens last, ±0.4 kJ/mol)

COC(=O)[C@H]1CNC[C@H]1/C=N/O

conformer: shape | energy above the lowest (kJ/mol)
- 1: C1-O2-C3-O4 -2°; O2-C3-C5-C6 147°; C8-C9-C10-N11 -122°; C10-N11-O12-H24 -180° | 0.00
- 2: C1-O2-C3-O4 -1°; O2-C3-C5-C6 137°; C8-C9-C10-N11 -122°; C10-N11-O12-H24 -180° | 2.29
- 3: C1-O2-C3-O4 -3°; O2-C3-C5-C6 147°; C8-C9-C10-N11 -122°; C10-N11-O12-H24 -179° | 3.26
- 4: C1-O2-C3-O4 3°; O2-C3-C5-C6 -48°; C8-C9-C10-N11 -128°; C10-N11-O12-H24 -180° | 8.68

COC(=O)[C@H]1CNC[C@H]2CCCCCC[C@@H]21

- 1: C1-O2-C3-O4 1°; O2-C3-C5-C6 -69°; C3 on C5 equatorial; C10 on C9 equatorial; C15 on C16 equatorial | 0.00
- 2: C1-O2-C3-O4 0°; O2-C3-C5-C6 111°; C3 on C5 equatorial; C10 on C9 equatorial; C15 on C16 equatorial | 1.31
- 3: C1-O2-C3-O4 1°; O2-C3-C5-C6 97° | 11.92
- 4: C1-O2-C3-O4 -1°; O2-C3-C5-C6 -59° | 14.82
- 5: C1-O2-C3-O4 -1°; O2-C3-C5-C6 -53° | 16.43

COC(=O)[C@H]1CNC[C@@H]2CCCCCC[C@H]21

- 1: C1-O2-C3-O4 3°; O2-C3-C5-C6 59°; C3 on C5 axial; C10 on C9 equatorial; C15 on C16 equatorial | 0.00
- 2: C1-O2-C3-O4 2°; O2-C3-C5-C6 55°; C3 on C5 axial; C10 on C9 equatorial; C15 on C16 equatorial | 0.87
- 3: C1-O2-C3-O4 -2°; O2-C3-C5-C6 -123°; C3 on C5 axial; C10 on C9 equatorial; C15 on C16 equatorial | 5.39
- 4: C1-O2-C3-O4 -2°; O2-C3-C5-C6 -127°; C3 on C5 axial; C10 on C9 equatorial; C15 on C16 equatorial | 6.02

COC(=O)[C@H]1CNCC[C@H]2CCC[C@H]21

- 1: C1-O2-C3-O4 -1°; O2-C3-C5-C6 168° | 0.00
- 2: C1-O2-C3-O4 -3°; O2-C3-C5-C6 -117° | 2.31
- 3: C1-O2-C3-O4 1°; O2-C3-C5-C6 -21° | 4.74
- 4: C1-O2-C3-O4 -2°; O2-C3-C5-C6 158° | 7.89
- 5: C1-O2-C3-O4 0°; O2-C3-C5-C6 49° | 9.67

COC(=O)[C@H]1CNCC[C@H]2CCC[C@@H]21

- 1: C1-O2-C3-O4 1°; O2-C3-C5-C6 62° | 0.00
- 2: C1-O2-C3-O4 0°; O2-C3-C5-C6 105° | 1.92
- 3: C1-O2-C3-O4 1°; O2-C3-C5-C6 -68° | 3.30
- 4: C1-O2-C3-O4 -1°; O2-C3-C5-C6 121° | 5.20
- 5: C1-O2-C3-O4 -2°; O2-C3-C5-C6 132° | 6.78

COC(=O)[C@H]1CNCC[C@@H]2CCC[C@H]21

- 1: C1-O2-C3-O4 -1°; O2-C3-C5-C6 123° | 0.00
- 2: C1-O2-C3-O4 -2°; O2-C3-C5-C6 134° | 0.50
- 3: C1-O2-C3-O4 1°; O2-C3-C5-C6 -74° | 3.70
- 4: C1-O2-C3-O4 1°; O2-C3-C5-C6 -59° | 5.01